Tautomers, calculated (isolated molecules, 298.15 K, ±1.9 kJ/mol)

tautomer A,tautomer B,ΔH (A to B) (kJ/mol),ΔG (A to B) (kJ/mol),B at equilibrium (%)
N=C(O)CC(N)CC(=N)O,NC(=O)CC(N)CC(N)=O,-103,-105,>99
N=C(O)CC(N)C=C(N)O,NC(=O)CC(N)CC(N)=O,-141,-142,>99
NC(=O)CC(N)C=C(N)O,NC(=O)CC(N)CC(N)=O,-91,-90,>99
NC(O)=CC(N)C=C(N)O,NC(=O)CC(N)CC(N)=O,-180,-181,>99
NC(O)=CC(N)C=CO,NC(=O)CC(N)CC=O,-125,-126,>99
N=C(O)CC(N)C=CO,NC(=O)CC(N)CC=O,-91,-92,>99
NC(O)=CC(N)CC=O,NC(=O)CC(N)CC=O,-81,-83,>99
N=C(O)CC(N)CC=O,NC(=O)CC(N)CC=O,-45,-48,>99
NC(O)=CC(N)CCO,NC(=O)CC(N)CCO,-97,-100,>99
N=C(O)CC(N)CCO,NC(=O)CC(N)CCO,-48,-52,>99
N=C(O)CC(N)C=[N+]([O-])O,NC(=O)CC(N)C[N+](=O)[O-],-97,-99,>99
N=C(O)CC(N)C[N+](=O)[O-],NC(=O)CC(N)C[N+](=O)[O-],-52,-54,>99
NC(O)=CC(N)C[N+](=O)[O-],NC(=O)CC(N)C[N+](=O)[O-],-81,-82,>99
NC(=O)CC(N)C=[N+]([O-])O,NC(=O)CC(N)C[N+](=O)[O-],-52,-48,>99
N=C(O)CC(N)Cc1ccccc1,NC(=O)CC(N)Cc1ccccc1,-54,-52,>99
NC(O)=CC(N)Cc1ccccc1,NC(=O)CC(N)Cc1ccccc1,-86,-87,>99
NC(C=[N+]([O-])O)CBr,NC(CBr)C[N+](=O)[O-],-49,-50,>99
NC(C=C(O)O)CC(F)(F)F,NC(CC(=O)O)CC(F)(F)F,-83,-86,>99
NC(C=C(O)O)CC1CC1,NC(CC(=O)O)CC1CC1,-88,-86,>99